A relaxed molecule, calculated positions (bohr). Atoms in the order of the SMILES, hydrogens last

19
C8H8N2S
S -4.532 6.652 -1.556
N -6.026 3.928 -2.350
C -4.865 1.827 -1.970
C -2.365 1.447 -0.910
C -1.387 -0.882 -0.642
C 1.104 -1.492 0.387
C 2.840 0.329 1.187
C 5.158 -0.444 2.132
N 5.872 -2.861 2.333
C 4.211 -4.593 1.564
C 1.841 -4.014 0.594
H -6.450 8.130 -2.258
H -5.907 0.147 -2.520
H -1.302 3.100 -0.337
H -2.520 -2.485 -1.232
H 2.416 2.323 1.087
H 6.519 0.945 2.763
H 4.804 -6.545 1.728
H 0.585 -5.512 0.001

Bonds of each atom but hydrogen, with their lengths:
S1: N2 3.207, H12 2.521
N2: S1 3.207, C3 2.430
C3: N2 2.430, C4 2.742, H13 2.052
C4: C3 2.742, C5 2.540, H14 2.047
C5: C4 2.540, C6 2.763, H15 2.050
C6: C5 2.763, C7 2.640, C11 2.636
C7: C6 2.640, C8 2.620, H16 2.041
C8: C7 2.620, N9 2.528, H17 2.044
N9: C8 2.528, C10 2.520
C10: N9 2.520, C11 2.625, H18 2.047
C11: C6 2.636, C10 2.625, H19 2.043

Double bonds: N2=C3, C4=C5
Aromatic bonds: C6:C7, C6:C11, C7:C8, C8:N9, N9:C10, C10:C11

SMILES: S/N=C\C=C\c1ccncc1